Calculated positions (Å) and forces (meV/Å, ±9), a distorted molecule. Atoms in the order of the SMILES, hydrogens last

CC(=O)/N=C/c1ccc(C#N)cc1:

Energy above the relaxed shape: 7178 meV

atom x y z Fx Fy Fz
C1 -0.106 -2.253 3.615 7221 5863 -1101
C2 -0.541 -2.425 2.280 2623 1340 -2553
O3 -1.255 -3.258 1.870 -2223 -1995 -770
N4 0.224 -1.556 1.320 -4947 3805 -1034
C5 -0.773 -0.719 0.663 5214 -3967 184
C6 -0.356 0.166 -0.405 3897 2096 908
C7 0.992 0.766 -0.486 -2329 -5936 4573
C8 1.441 1.479 -1.431 896 5196 -5682
C9 0.444 1.974 -2.332 -1346 -2006 -186
C10 0.810 2.898 -3.272 4265 9929 -8482
N11 1.249 3.893 -4.121 -3749 -8443 7131
C12 -0.916 1.433 -2.370 12305 -1863 4587
C13 -1.171 0.652 -1.365 -5996 -3782 2456
H14 -0.363 -2.909 4.266 -2399 -3815 4190
H15 1.281 -2.429 3.651 -4054 520 -514
H16 -0.109 -1.133 3.903 -318 -1961 -100
H17 -1.718 -1.162 0.464 -1341 -71 948
H18 1.724 0.315 0.107 764 -459 1625
H19 2.462 1.903 -1.624 -972 -867 770
H20 -1.472 1.949 -2.823 -8429 6264 -6890
H21 -2.247 0.332 -1.278 918 148 -60

Bond to hydrogen, length, relaxed length, force on H away from its neighbour:
C1–H14 0.959 1.084 6095
C1–H15 1.399 1.090 -4099
C1–H16 1.156 1.088 -1923
C5–H17 1.062 1.093 1045
C7–H18 1.044 1.080 1656
C8–H19 1.122 1.080 -1344
C12–H20 0.884 1.080 12495
C13–H21 1.126 1.082 -924